Reaction thermochemistry (calculated, gas phase, 298.15 K, ±0.7 kcal/mol)

reaction	ΔH (kcal/mol)	ΔG (kcal/mol)	log10 K
C=Cc1cc(SC)on1 + chlorine, ClCl ⇌ C=Cc1noc(SC)c1Cl + hydrogen chloride, Cl	-24.6	-24.1	17.7
ON=Cc1cnccn1 + nitric acid, O[N+](=O)[O-] ⇌ O=[N+]([O-])c1nccnc1C=NO + water, O	-22.3	-20.8	15.2
CC(=O)C(O)C(=O)OCBr + hydrogen, [H][H] ⇌ CC(O)C(O)C(=O)OCBr	-16.6	-7.5	5.5
CSC(O)CCl ⇌ C=C(O)SC + hydrogen chloride, Cl	11.8	1.1	-0.8
CCC=CC(=O)CCN + methylamine, CN ⇌ CCC=CC(CCN)=NC + water, O	0.1	1.1	-0.8
NCC1CCC(=O)C([N+](=O)[O-])C1 + hydroxylamine, NO ⇌ NCC1CCC(=NO)C([N+](=O)[O-])C1 + water, O	-12.9	-11.3	8.3
COC1CCC(=O)C(C(F)(F)F)C1 + hydrogen, [H][H] ⇌ COC1CCC(O)C(C(F)(F)F)C1	-17.8	-8.9	6.5
C[Si](C)(C)c1ncccc1CO + chlorine, ClCl ⇌ C[Si](C)(C)c1ncccc1C(O)Cl + hydrogen chloride, Cl	-32.4	-32.3	23.6